Computed electron affinities of radicals (gas phase, 298.15 K, ±2 kJ/mol):

| radical | anion | electron affinity (kJ/mol) |
| --- | --- | --- |
| CSC1=C[N]C(NC(C)=O)=N1 | CSc1c[n-]c(NC(C)=O)n1 | 249.3 |
| CSc1c[nH]c([N]C(C)=O)n1 | CSc1c[nH]c([N-]C(C)=O)n1 | 265.7 |
| [CH2]C(=O)Nc1nc(SC)c[nH]1 | [CH2-]C(=O)Nc1nc(SC)c[nH]1 | 228.8 |